Conformers (computed, gas phase, atoms numbered as in the SMILES, hydrogens last, from a machine-learned potential, ±0.004 eV)

CN(C)C/C(O)=C\C(F)(F)F:

| conformer | shape | energy above the lowest (eV) |
| --- | --- | --- |
| 1 | C1-N2-C4-C5 -77°; N2-C4-C5-O6 -32°; C4-C5-O6-H20 11°; C5-C7-C8-F9 171°; hydrogen bond O6-H···N2 1.96 Å | 0.000 |
| 2 | C1-N2-C4-C5 -71°; N2-C4-C5-O6 -60°; C4-C5-O6-H20 -179°; C5-C7-C8-F9 -58° | 0.268 |
| 3 | C1-N2-C4-C5 -68°; N2-C4-C5-O6 121°; C4-C5-O6-H20 178°; C5-C7-C8-F9 -30° | 0.284 |
| 4 | C1-N2-C4-C5 65°; N2-C4-C5-O6 -77°; C4-C5-O6-H20 178°; C5-C7-C8-F9 -133° | 0.307 |

CCC[C@](N)(O)CC(=O)O:

| conformer | shape | energy above the lowest (eV) |
| --- | --- | --- |
| 1 | C1-C2-C3-C4 173°; C2-C3-C4-N5 -65°; C3-C4-N5-H18 -173°; C3-C4-O6-H20 -67°; C3-C4-C7-C8 62°; hydrogen bond O6-H···O9 2.04 Å | 0.000 |
| 2 | C1-C2-C3-C4 -177°; C2-C3-C4-N5 -177°; C3-C4-N5-H18 -165°; C3-C4-O6-H20 -62°; C3-C4-C7-C8 -53°; hydrogen bond O10-H···N5 1.84 Å | 0.039 |
| 3 | C1-C2-C3-C4 66°; C2-C3-C4-N5 51°; C3-C4-N5-H18 -61°; C3-C4-O6-H20 -178°; C3-C4-C7-C8 175°; hydrogen bond O6-H···O9 2.11 Å | 0.043 |
| 4 | C1-C2-C3-C4 -65°; C2-C3-C4-N5 -169°; C3-C4-N5-H18 -54°; C3-C4-O6-H20 180°; C3-C4-C7-C8 -178°; hydrogen bond O6-H···O9 2.12 Å | 0.049 |
| 5 | C1-C2-C3-C4 -174°; C2-C3-C4-N5 179°; C3-C4-N5-H18 70°; C3-C4-O6-H20 160°; C3-C4-C7-C8 -59°; hydrogen bond N5-H···O9 2.21 Å | 0.058 |

C#C[C@]1(OC(=O)c2ccon2)CS[C@H]1C:

| conformer | shape | energy above the lowest (eV) |
| --- | --- | --- |
| 1 | C2-C3-O4-C5 64°; C3-O4-C5-O6 4°; O4-C5-C7-C8 -179° | 0.000 |
| 2 | C2-C3-O4-C5 -65°; C3-O4-C5-O6 -2°; O4-C5-C7-C8 176° | 0.035 |
| 3 | C2-C3-O4-C5 65°; C3-O4-C5-O6 5°; O4-C5-C7-C8 6° | 0.055 |
| 4 | C2-C3-O4-C5 -65°; C3-O4-C5-O6 -2°; O4-C5-C7-C8 -4° | 0.093 |
| 5 | C2-C3-O4-C5 53°; C3-O4-C5-O6 4°; O4-C5-C7-C8 -177° | 0.093 |

C#C[C@]1(OC(=O)c2ccon2)CS[C@@H]1C:

| conformer | shape | energy above the lowest (eV) |
| --- | --- | --- |
| 1 | C2-C3-O4-C5 -70°; C3-O4-C5-O6 -3°; O4-C5-C7-C8 179° | 0.000 |
| 2 | C2-C3-O4-C5 67°; C3-O4-C5-O6 4°; O4-C5-C7-C8 -178° | 0.018 |
| 3 | C2-C3-O4-C5 -71°; C3-O4-C5-O6 -3°; O4-C5-C7-C8 -7° | 0.060 |
| 4 | C2-C3-O4-C5 67°; C3-O4-C5-O6 3°; O4-C5-C7-C8 5° | 0.071 |

CC#C[C@H]1N[C@@H]1c1ccc(C)cc1:

| conformer | shape | energy above the lowest (eV) |
| --- | --- | --- |
| 1 | N5-C6-C7-C8 -13° | 0.000 |
| 2 | N5-C6-C7-C8 -123° | 0.134 |

C=C[C@H](C#N)O/C=C/c1ccc(Cl)cc1:

| conformer | shape | energy above the lowest (eV) |
| --- | --- | --- |
| 1 | C1-C2-C3-C4 -4°; C2-C3-O6-C7 -164°; C3-O6-C7-C8 -6°; C7-C8-C9-C10 -29° | 0.000 |
| 2 | C1-C2-C3-C4 -117°; C2-C3-O6-C7 -167°; C3-O6-C7-C8 -4°; C7-C8-C9-C10 -27° | 0.022 |
| 3 | C1-C2-C3-C4 124°; C2-C3-O6-C7 -167°; C3-O6-C7-C8 -5°; C7-C8-C9-C10 -28° | 0.028 |
| 4 | C1-C2-C3-C4 -1°; C2-C3-O6-C7 63°; C3-O6-C7-C8 -168°; C7-C8-C9-C10 -165° | 0.035 |
| 5 | C1-C2-C3-C4 125°; C2-C3-O6-C7 -169°; C3-O6-C7-C8 -2°; C7-C8-C9-C10 22° | 0.041 |